**Reaction energies, calculated (gas phase, 298.15 K, machine-learned potential, ±0.02 eV)**

reaction,ΔH (eV),ΔG (eV)
CSC(C)CCCN + OO → CC(CCCN)S(C)=O + O,-2.275,-2.166
CSC(C)CCCO + C → CCCCO + CCSC,0.226,0.084
CSC(C)CCCl + C → CCCCl + CCSC,0.210,0.105
CSC(C)CCF + OO → CC(CCF)S(C)=O + O,-2.269,-2.194
CSC(C)CCN(C)C + C → CCC(C)SC + CN(C)C,0.181,0.103
CSC(C)CC[N+](=O)[O-] + 3 [H][H] → CSC(C)CCN + 2 O,-4.430,-4.284
CSCCC(C)C(C)C + OO → CC(C)C(C)CCS(C)=O + O,-2.292,-2.240
CSCCC(C)C1CC1 + [H][H] → CCCC(C)CCSC,-1.514,-1.182